Conformers (computed, isolated molecules, atoms numbered as in the SMILES, hydrogens last, from a machine-learned potential, ±0.1 kcal/mol)

c1ccc2c(c1)CCC[C@@H]1CCO[C@H]21

| conformer | shape | relative energy (kcal/mol) |
| --- | --- | --- |
| 1 | differs in other angles | 0.00 |
| 2 | differs in other angles | 3.20 |
| 3 | differs in other angles | 3.34 |

NC1(S(N)(=O)=O)CCCCCC1

| conformer | shape | relative energy (kcal/mol) |
| --- | --- | --- |
| 1 | H13-N1-C2-S3 58°; N1-C2-S3-N4 -61°; C2-S3-N4-H15 124° | 0.00 |
| 2 | H13-N1-C2-S3 -55°; N1-C2-S3-N4 -178°; C2-S3-N4-H15 118° | 0.62 |
| 3 | H13-N1-C2-S3 -57°; N1-C2-S3-N4 -61°; C2-S3-N4-H15 124° | 1.06 |
| 4 | H13-N1-C2-S3 58°; N1-C2-S3-N4 177°; C2-S3-N4-H15 120° | 2.12 |
| 5 | H13-N1-C2-S3 62°; N1-C2-S3-N4 -62°; C2-S3-N4-H15 -115° | 3.38 |

NC[C@@H](CC(=O)O)[C@@H]1CO1

| conformer | shape | relative energy (kcal/mol) |
| --- | --- | --- |
| 1 | H11-N1-C2-C3 63°; N1-C2-C3-C4 51°; C2-C3-C4-C5 -80°; C3-C4-C5-O6 -30°; C4-C5-O7-H18 178° | 0.00 |
| 2 | H11-N1-C2-C3 -159°; N1-C2-C3-C4 65°; C2-C3-C4-C5 -96°; C3-C4-C5-O6 -121°; C4-C5-O7-H18 -4°; hydrogen bond O7-H···N1 1.77 Å | 0.06 |
| 3 | H11-N1-C2-C3 -83°; N1-C2-C3-C4 -65°; C2-C3-C4-C5 90°; C3-C4-C5-O6 126°; C4-C5-O7-H18 6°; hydrogen bond O7-H···N1 1.74 Å | 0.06 |
| 4 | H11-N1-C2-C3 -62°; N1-C2-C3-C4 174°; C2-C3-C4-C5 -167°; C3-C4-C5-O6 22°; C4-C5-O7-H18 -177° | 0.49 |
| 5 | H11-N1-C2-C3 84°; N1-C2-C3-C4 -57°; C2-C3-C4-C5 -165°; C3-C4-C5-O6 22°; C4-C5-O7-H18 -177° | 0.62 |

NC[C@@H](CC(=O)O)[C@H]1CO1

| conformer | shape | relative energy (kcal/mol) |
| --- | --- | --- |
| 1 | H11-N1-C2-C3 73°; N1-C2-C3-C4 57°; C2-C3-C4-C5 62°; C3-C4-C5-O6 3°; C4-C5-O7-H18 -180° | 0.00 |
| 2 | H11-N1-C2-C3 -164°; N1-C2-C3-C4 -45°; C2-C3-C4-C5 -57°; C3-C4-C5-O6 95°; C4-C5-O7-H18 177° | 0.33 |
| 3 | H11-N1-C2-C3 -173°; N1-C2-C3-C4 170°; C2-C3-C4-C5 64°; C3-C4-C5-O6 2°; C4-C5-O7-H18 -179° | 0.54 |
| 4 | H11-N1-C2-C3 163°; N1-C2-C3-C4 54°; C2-C3-C4-C5 60°; C3-C4-C5-O6 4°; C4-C5-O7-H18 -179° | 0.77 |
| 5 | H11-N1-C2-C3 85°; N1-C2-C3-C4 62°; C2-C3-C4-C5 -103°; C3-C4-C5-O6 -115°; C4-C5-O7-H18 -3°; hydrogen bond O7-H···N1 1.82 Å | 0.83 |

CC(=O)/C=C/C=C/C(=O)O

| conformer | shape | relative energy (kcal/mol) |
| --- | --- | --- |
| 1 | C1-C2-C4-C5 0°; C4-C5-C6-C7 180°; C6-C7-C8-O9 0°; C7-C8-O10-H18 -180° | 0.00 |
| 2 | C1-C2-C4-C5 -179°; C4-C5-C6-C7 -179°; C6-C7-C8-O9 1°; C7-C8-O10-H18 -180° | 0.07 |
| 3 | C1-C2-C4-C5 0°; C4-C5-C6-C7 -180°; C6-C7-C8-O9 -180°; C7-C8-O10-H18 180° | 0.27 |
| 4 | C1-C2-C4-C5 -178°; C4-C5-C6-C7 -179°; C6-C7-C8-O9 -179°; C7-C8-O10-H18 -180° | 0.52 |
| 5 | C1-C2-C4-C5 -1°; C4-C5-C6-C7 26°; C6-C7-C8-O9 -1°; C7-C8-O10-H18 180° | 2.95 |

CC(=O)/C=C\C=C/C(=O)O

| conformer | shape | relative energy (kcal/mol) |
| --- | --- | --- |
| 1 | C1-C2-C4-C5 180°; C4-C5-C6-C7 179°; C6-C7-C8-O9 0°; C7-C8-O10-H18 -180° | 0.00 |
| 2 | C1-C2-C4-C5 179°; C4-C5-C6-C7 -179°; C6-C7-C8-O9 180°; C7-C8-O10-H18 180° | 1.62 |
| 3 | C1-C2-C4-C5 0°; C4-C5-C6-C7 178°; C6-C7-C8-O9 1°; C7-C8-O10-H18 -180° | 2.65 |
| 4 | C1-C2-C4-C5 3°; C4-C5-C6-C7 -176°; C6-C7-C8-O9 -179°; C7-C8-O10-H18 -180° | 4.18 |
| 5 | C1-C2-C4-C5 175°; C4-C5-C6-C7 177°; C6-C7-C8-O9 -4°; C7-C8-O10-H18 -1° | 5.25 |